Heats of reaction, calculated (gas phase, 298.15 K, machine-learned potential, ±0.7 kcal/mol)

reaction: type; ΔH (kcal/mol); ΔG (kcal/mol)
COC(=O)N(C(=O)O)C(C)C + chlorine (ClCl) -> CC(C)N(C(=O)O)C(=O)OCCl + hydrogen chloride (Cl): chlorination of a saturated carbon; -27.4; -26.9
COC(=O)N(CC#N)C(=O)O + chlorine (ClCl) -> N#CCN(C(=O)O)C(=O)OCCl + hydrogen chloride (Cl): chlorination of a saturated carbon; -26.7; -25.9
COC(=O)N(F)C(=O)O + water (O) -> COC(=O)O + O=C(O)NF: hydrolysis of the C(=O)-N bond; -3.0; -4.6